## Calculated interaction energies (gas phase, molecules kept rigid in the shapes that they have in contact, zero with the same shapes far apart, machine-learned potential, ±0.1 kcal/mol)

### OB(O)[C@@H]1CS1 and fluorobenzene, Fc1ccccc1, O···C

| distance (Å) | interaction energy (kcal/mol) |
| --- | --- |
| 2.79 | -1.5 |
| 2.99 | -3.5 |
| 3.19 | -4.0 |
| 3.39 | -3.7 |
| 3.59 | -3.2 |
| 3.89 | -2.4 |
| 4.19 | -1.7 |
| 4.69 | -1.0 |
| 5.19 | -0.6 |
| 6.19 | -0.2 |
| 7.19 | -0.1 |
| 9.19 | 0.0 |

### CC/C=C(/C)O and bromomethane, CBr, H···Br

| distance (Å) | interaction energy (kcal/mol) |
| --- | --- |
| 2.25 | -2.1 |
| 2.45 | -4.3 |
| 2.65 | -4.7 |
| 2.85 | -4.5 |
| 3.05 | -3.9 |
| 3.35 | -3.0 |
| 3.65 | -2.2 |
| 4.15 | -1.3 |
| 4.65 | -0.8 |
| 5.65 | -0.4 |
| 6.65 | -0.2 |
| 8.65 | -0.1 |